Enthalpies of isomers, calculated (gas phase, 298.15 K):

C8H12O3 (±0.009 eV):

isomer	enthalpy above the lowest of these (eV)
COC/C=C/C=C\OC(C)=O	0.000
COC/C=C/C=C/OC(C)=O	0.015
COC/C=C\C=C/OC(C)=O	0.065
COC/C=C\C=C\OC(C)=O	0.076

C10H10N2O3 (±0.011 eV):

isomer	enthalpy above the lowest of these (eV)
CC(=O)OCC(=O)/N=C/c1ccncc1	0.000
CC(=O)OCC(=O)/N=C\c1ccncc1	0.112

C9H9N3O2 (±0.03 eV):

isomer	enthalpy above the lowest of these (eV)
Nc1ccc([C@H]2NC(=O)NC2=O)cc1	0.000
N[C@H]1C(=O)NC(=O)[C@@H]1c1ccncc1	0.680
N#CN[C@H](C(=O)O)c1ccc(N)cc1	1.324
N#C[C@H](Nc1ccc(N)cc1)C(=O)O	1.456
N#CCNC(=O)NOc1ccccc1	2.983

C4H7NO2S (±0.008 eV):

isomer	enthalpy above the lowest of these (eV)
CS/C=N/OC(C)=O	0.000
CS/C=N\OC(C)=O	0.024

C3H6O3 (±0.013 eV):

isomer	enthalpy above the lowest of these (eV)
O/C=C\OCO	0.000
OC/C=C/OO	2.458

C6H13OP (±0.008 eV):

isomer	enthalpy above the lowest of these (eV)
CC(C)[P@H]C[C@@H]1CO1	0.000
CC(C)[P@H]C[C@H]1CO1	0.011

C10H20OS (±0.02 eV):

isomer	enthalpy above the lowest of these (eV)
CC(C)CSC(=O)CC(C)(C)C	0.000
CC(C)(CCCO)[C@H]1CCSC1	0.621

C6H13NO3 (±0.02 eV):

isomer	enthalpy above the lowest of these (eV)
COCOC(=O)CN(C)C	0.000
COCC/N=C(\CO)OC	0.579